Reaction enthalpies from bond strengths, computed (isolated molecules, 298.15 K, bond dissociation enthalpies in kcal/mol, ±0.5 kcal/mol)

C#CCC(N)OC + chlorine, ClCl -> hydrogen chloride, Cl + C#CCC(N)(Cl)OC; broken H-C in C#CCC(N)OC 94.4, Cl-Cl in chlorine, ClCl 57.8; formed H-Cl in hydrogen chloride, Cl 103.0, C-Cl in C#CCC(N)(Cl)OC 83.7; ΔH 152.2 - 186.7 = -34.5 kcal/mol